Vibrations (computed, isolated molecules, harmonic)

**CC(=O)O[C@@H]1CCC[C@H](Br)N1, C7H12BrNO2**

Harmonic vibrations (cm^-1): 59, 76, 92, 106, 144, 179, 245, 254, 321, 365, 408, 446, 486, 540, 592, 616, 649, 732, 760, 850, 852, 906, 918, 939, 966, 1034, 1050, 1071, 1076, 1077, 1136, 1160, 1188, 1217, 1265, 1294, 1304, 1354, 1376, 1388, 1396, 1400, 1414, 1452, 1476, 1481, 1486, 1488, 1502, 1530, 1783, 3027, 3055, 3059, 3062, 3106, 3111, 3115, 3123, 3142, 3156, 3182, 3583
Zero-point energy: 121.0 kcal/mol
Entropy at 298.15 K (vibrations below 60 cm^-1 counted as 60): 443.4 J/(mol K)
Rotational constants (GHz): 0.957, 0.782, 0.535

**CC(=O)O[C@@H]1CCC[C@@H](C#N)N1, C8H12N2O2**

Harmonic vibrations (cm^-1): 55, 63, 74, 91, 141, 146, 223, 239, 284, 351, 383, 439, 469, 502, 539, 550, 607, 641, 688, 761, 820, 867, 885, 925, 949, 962, 967, 1033, 1072, 1077, 1085, 1101, 1122, 1171, 1221, 1243, 1277, 1296, 1335, 1359, 1370, 1374, 1390, 1401, 1413, 1419, 1480, 1484, 1488, 1493, 1504, 1517, 1793, 2297, 2999, 3043, 3055, 3061, 3064, 3098, 3111, 3122, 3125, 3138, 3180, 3547
Zero-point energy: 125.8 kcal/mol
Entropy at 298.15 K (vibrations below 60 cm^-1 counted as 60): 452.3 J/(mol K)
Rotational constants (GHz): 1.802, 0.543, 0.485